## Conformers, calculated (isolated molecules, atoms numbered as in the SMILES, hydrogens last, from a machine-learned potential, ±0.1 kcal/mol)

### OB(O)C/C=C/[C@H]1CO1

conformer: shape, relative energy (kcal/mol)
- 1: H10-O1-B2-O3 -180°; O1-B2-O3-H11 1°; O1-B2-C4-C5 23°; B2-C4-C5-C6 -96°; C5-C6-C7-C8 156°, 0.00
- 2: H10-O1-B2-O3 -180°; O1-B2-O3-H11 -1°; O1-B2-C4-C5 -24°; B2-C4-C5-C6 96°; C5-C6-C7-C8 154°, 0.34
- 3: H10-O1-B2-O3 -1°; O1-B2-O3-H11 179°; O1-B2-C4-C5 -38°; B2-C4-C5-C6 -122°; C5-C6-C7-C8 154°, 1.79

18
OB(O)C/C=C/[C@H]1CO1 conformer 1, 0.00 kcal/mol
O 0.66 2.12 -1.49
B -0.59 1.72 -1.85
O -1.22 2.38 -2.85
C -1.31 0.48 -1.18
C -0.78 0.16 0.18
C 0.15 -0.76 0.45
C 0.68 -0.99 1.80
C 1.27 -2.28 2.17
O 2.11 -1.16 1.89
H 1.02 1.59 -0.78
H -0.68 3.09 -3.21
H -1.16 -0.38 -1.85
H -2.39 0.66 -1.16
H -1.15 0.77 1.00
H 0.55 -1.38 -0.35
H 0.26 -0.38 2.59
H 1.25 -2.59 3.21
H 1.31 -3.07 1.43

18
OB(O)C/C=C/[C@H]1CO1 conformer 2, 0.34 kcal/mol
O -2.38 0.51 -0.72
B -2.42 0.39 0.64
O -3.61 0.56 1.28
C -1.12 0.08 1.50
C -0.05 -0.59 0.71
C 0.98 0.03 0.13
C 1.98 -0.67 -0.69
C 2.73 0.03 -1.74
O 3.35 -0.27 -0.50
H -1.49 0.37 -1.06
H -4.31 0.77 0.66
H -0.76 1.04 1.88
H -1.40 -0.51 2.37
H -0.14 -1.66 0.56
H 1.14 1.10 0.27
H 1.85 -1.74 -0.80
H 2.54 1.08 -1.91
H 3.10 -0.53 -2.59

18
OB(O)C/C=C/[C@H]1CO1 conformer 3, 1.79 kcal/mol
O -0.74 -0.57 2.98
B -0.91 0.66 2.40
O -0.82 1.76 3.21
C -1.23 0.73 0.86
C -0.49 -0.30 0.06
C 0.34 -0.02 -0.95
C 1.07 -1.05 -1.70
C 1.49 -0.83 -3.09
O 2.44 -0.76 -2.02
H -0.56 -0.49 3.92
H -0.92 2.58 2.74
H -2.31 0.55 0.76
H -1.04 1.72 0.45
H -0.63 -1.33 0.35
H 0.52 1.01 -1.25
H 0.90 -2.08 -1.38
H 1.27 0.12 -3.56
H 1.61 -1.68 -3.75

### OB(O)C/C=C\[C@H]1CO1

- 1: H10-O1-B2-O3 180°; O1-B2-O3-H11 0°; O1-B2-C4-C5 -70°; B2-C4-C5-C6 96°; C5-C6-C7-C8 -118°; hydrogen bond O1-H···O9 1.85 Å, 0.00
- 2: H10-O1-B2-O3 179°; O1-B2-O3-H11 0°; O1-B2-C4-C5 17°; B2-C4-C5-C6 -81°; C5-C6-C7-C8 149°, 2.26
- 3: H10-O1-B2-O3 179°; O1-B2-O3-H11 -179°; O1-B2-C4-C5 -70°; B2-C4-C5-C6 96°; C5-C6-C7-C8 -113°; hydrogen bond O1-H···O9 1.87 Å, 2.77
- 4: H10-O1-B2-O3 0°; O1-B2-O3-H11 1°; O1-B2-C4-C5 26°; B2-C4-C5-C6 -108°; C5-C6-C7-C8 151°, 7.23

18
OB(O)C/C=C\[C@H]1CO1 conformer 1, 0.00 kcal/mol
O 0.52 -0.29 2.06
B -0.51 -1.08 1.67
O -1.31 -1.65 2.62
C -0.83 -1.36 0.14
C -1.37 -0.12 -0.52
C -0.66 0.77 -1.22
C 0.79 0.66 -1.50
C 1.73 1.67 -1.01
O 1.67 0.38 -0.39
H 1.01 0.05 1.30
H -1.02 -1.40 3.50
H -1.57 -2.16 0.06
H 0.08 -1.68 -0.36
H -2.42 0.09 -0.37
H -1.16 1.64 -1.64
H 1.08 0.12 -2.40
H 1.35 2.48 -0.40
H 2.64 1.87 -1.55

18
OB(O)C/C=C\[C@H]1CO1 conformer 2, 2.26 kcal/mol
O 0.36 -0.45 -2.07
B 1.12 0.61 -1.67
O 1.57 1.49 -2.61
C 1.46 0.88 -0.15
C 1.25 -0.31 0.74
C 0.08 -0.72 1.24
C -1.21 -0.02 1.07
C -2.47 -0.78 1.02
O -2.10 -0.07 2.19
H 0.12 -1.01 -1.33
H 1.27 1.25 -3.49
H 2.49 1.23 -0.07
H 0.84 1.72 0.17
H 2.12 -0.93 0.94
H 0.04 -1.61 1.85
H -1.19 0.94 0.57
H -3.31 -0.37 0.48
H -2.43 -1.86 1.11

18
OB(O)C/C=C\[C@H]1CO1 conformer 3, 2.77 kcal/mol
O -1.15 -1.80 -0.51
B -1.83 -0.66 -0.73
O -3.19 -0.77 -0.85
C -1.08 0.75 -0.81
C -0.56 1.15 0.54
C 0.67 0.96 1.02
C 1.78 0.33 0.27
C 2.33 -0.96 0.69
O 1.50 -0.87 -0.47
H -0.20 -1.63 -0.46
H -3.62 0.07 -1.01
H -1.74 1.53 -1.18
H -0.25 0.65 -1.51
H -1.28 1.62 1.21
H 0.91 1.30 2.02
H 2.45 0.99 -0.26
H 3.37 -1.20 0.49
H 1.88 -1.47 1.53

18
OB(O)C/C=C\[C@H]1CO1 conformer 4, 7.23 kcal/mol
O 1.04 -1.10 -1.91
B 0.75 0.21 -2.13
O 0.70 0.78 -3.38
C 0.41 1.13 -0.90
C 1.00 0.69 0.40
C 0.37 0.15 1.44
C -1.07 -0.11 1.53
C -1.58 -1.20 2.37
O -1.67 0.14 2.82
H 1.22 -1.62 -2.69
H 0.87 0.18 -4.11
H 0.74 2.15 -1.14
H -0.68 1.19 -0.84
H 2.08 0.81 0.48
H 0.94 -0.12 2.32
H -1.70 0.20 0.70
H -2.53 -1.67 2.12
H -0.88 -1.82 2.91

### CO[C@](O)(Cc1ccco1)c1ccc(Cl)cc1

- 1: C1-O2-C3-O4 -57°; O2-C3-O4-H21 -73°; O2-C3-C5-C6 57°; C3-C5-C6-C7 -115°; O2-C3-C11-C12 -141°, 0.00
- 2: C1-O2-C3-O4 -57°; O2-C3-O4-H21 -78°; O2-C3-C5-C6 174°; C3-C5-C6-C7 93°; O2-C3-C11-C12 -144°, 0.68
- 3: C1-O2-C3-O4 60°; O2-C3-O4-H21 64°; O2-C3-C5-C6 -58°; C3-C5-C6-C7 -87°; O2-C3-C11-C12 23°, 1.34
- 4: C1-O2-C3-O4 -59°; O2-C3-O4-H21 -62°; O2-C3-C5-C6 -65°; C3-C5-C6-C7 80°; O2-C3-C11-C12 -144°, 1.35

### CSN1C[C@H](CO)CC1=O

- 1: C1-S2-N3-C4 -97°; C4-C5-C6-O7 64°; C5-C6-O7-H19 -176°, 0.00
- 2: C1-S2-N3-C4 103°; C4-C5-C6-O7 64°; C5-C6-O7-H19 180°, 0.31
- 3: C1-S2-N3-C4 96°; C4-C5-C6-O7 -62°; C5-C6-O7-H19 -178°, 0.34
- 4: C1-S2-N3-C4 96°; C4-C5-C6-O7 60°; C5-C6-O7-H19 179°, 0.35
- 5: C1-S2-N3-C4 -105°; C4-C5-C6-O7 61°; C5-C6-O7-H19 -179°, 0.64

### O=C(O)N(c1ccncc1)C1CCC1

- 1: O1-C2-O3-H15 0°; O1-C2-N4-C5 177°; C2-N4-C5-C6 -84°; C2-N4-C11-C12 -132°, 0.00
- 2: O1-C2-O3-H15 -1°; O1-C2-N4-C5 -12°; C2-N4-C5-C6 51°; C2-N4-C11-C12 -157°, 0.29
- 3: O1-C2-O3-H15 -1°; O1-C2-N4-C5 175°; C2-N4-C5-C6 -127°; C2-N4-C11-C12 -55°, 0.32
- 4: O1-C2-O3-H15 0°; O1-C2-N4-C5 -4°; C2-N4-C5-C6 -133°; C2-N4-C11-C12 58°, 1.38
- 5: O1-C2-O3-H15 0°; O1-C2-N4-C5 0°; C2-N4-C5-C6 -58°; C2-N4-C11-C12 -94°, 1.74

### c1nc2cc(SCC3CC3)ccc2[nH]1

- 1: C4-C5-S6-C7 -103°; C5-S6-C7-C8 66°; S6-C7-C8-C9 -158°, 0.00
- 2: C4-C5-S6-C7 104°; C5-S6-C7-C8 -64°; S6-C7-C8-C9 -81°, 0.44
- 3: C4-C5-S6-C7 106°; C5-S6-C7-C8 -61°; S6-C7-C8-C9 -151°, 0.46
- 4: C4-C5-S6-C7 96°; C5-S6-C7-C8 -177°; S6-C7-C8-C9 -150°, 1.13
- 5: C4-C5-S6-C7 -84°; C5-S6-C7-C8 -179°; S6-C7-C8-C9 -149°, 1.16